**Molecules in contact (calculated, gas phase, best geometry found, against the relaxed molecules far apart, from a machine-learned potential, ±0.004 eV)**

pair                       binding energy (eV)
O=C(O)CBS with C=C         0.174
COC(=O)OC with c1cc[nH]c1  0.289